Tautomers, calculated (gas phase, 298.15 K, machine-learned potential, ±2 kJ/mol)

tautomer A: tautomer B | ΔH (A to B) (kJ/mol) | ΔG (A to B) (kJ/mol) | B at equilibrium (%)
- CCc1ccccc1C(C)=O: C=C(O)c1ccccc1CC | 50 | 50 | <1